Reaction energies, calculated (isolated molecules, 298.15 K, machine-learned potential, ±0.03 eV):

{"reaction": "COCCCC(C)C + ClCl -> COC(Cl)CCC(C)C + Cl", "type": "chlorination of a saturated carbon", "delta_h_ev": -1.526, "delta_g_ev": -1.493, "log10_k": 25.2}
{"reaction": "COCCCC(C)C + C -> CCC(C)C + CCOC", "type": "exchange of groups with methane", "delta_h_ev": 0.113, "delta_g_ev": 0.026, "log10_k": -0.4}
{"reaction": "COCCCC(C)C + ClCl -> COCC(Cl)CC(C)C + Cl", "type": "chlorination of a saturated carbon", "delta_h_ev": -1.328, "delta_g_ev": -1.298, "log10_k": 21.9}
{"reaction": "COCCCC(C)C + C -> CC(C)C + CCCOC", "type": "exchange of groups with methane", "delta_h_ev": 0.093, "delta_g_ev": 0.035, "log10_k": -0.6}